## Isomers (calculated, isolated molecules, 298.15 K)

### C7H9NO (±1.7 kJ/mol)

{"isomer": "CC(=O)N1C=CC=CC1", "delta_h_relative_to_the_lowest_isomer_listed_kj_per_mol": 0}
{"isomer": "CC(=O)NC1C=CC=C1", "delta_h_relative_to_the_lowest_isomer_listed_kj_per_mol": 7}
{"isomer": "C1=CCN([C@H]2CO2)C=C1", "delta_h_relative_to_the_lowest_isomer_listed_kj_per_mol": 186}
{"isomer": "CC(=O)N[C@H]1[C@H]2C=C[C@H]21", "delta_h_relative_to_the_lowest_isomer_listed_kj_per_mol": 193}

### C11H19NOS (±1 kJ/mol)

{"isomer": "CC(=O)N[C@H]1CC[C@H](S)[C@@H](C2CC2)C1", "delta_h_relative_to_the_lowest_isomer_listed_kj_per_mol": 0}
{"isomer": "CC(=O)N[C@H]1CC[C@@H](S)[C@@H](C2CC2)C1", "delta_h_relative_to_the_lowest_isomer_listed_kj_per_mol": 1}
{"isomer": "CC(=O)N[C@H]1CC[C@@H](S)[C@H](C2CC2)C1", "delta_h_relative_to_the_lowest_isomer_listed_kj_per_mol": 4}
{"isomer": "CC(=O)N[C@H]1CC[C@H](S)[C@H](C2CC2)C1", "delta_h_relative_to_the_lowest_isomer_listed_kj_per_mol": 6}

### C12H21N (±1 kJ/mol)

{"isomer": "C1CC[C@H]2[C@H]3CC[C@H]3CN[C@@H]2CC1", "delta_h_relative_to_the_lowest_isomer_listed_kj_per_mol": 0}
{"isomer": "C1CC[C@H]2[C@H]3CC[C@H]3CN[C@H]2CC1", "delta_h_relative_to_the_lowest_isomer_listed_kj_per_mol": 5}
{"isomer": "C1CC[C@H]2[C@H]3CC[C@@H]3CN[C@H]2CC1", "delta_h_relative_to_the_lowest_isomer_listed_kj_per_mol": 29}
{"isomer": "C1CC[C@H]2[C@@H]3CC[C@H]3CN[C@H]2CC1", "delta_h_relative_to_the_lowest_isomer_listed_kj_per_mol": 32}

### C8H12O3 (±2 kJ/mol)

{"isomer": "C=CCC/C(O)=C/C(=O)OC", "delta_h_relative_to_the_lowest_isomer_listed_kj_per_mol": 0}
{"isomer": "C=C/C(O)=C/C(=O)CCCO", "delta_h_relative_to_the_lowest_isomer_listed_kj_per_mol": 26}
{"isomer": "O=C(O)C/C=C/OCC1CC1", "delta_h_relative_to_the_lowest_isomer_listed_kj_per_mol": 81}
{"isomer": "C=CCCC(=O)[C@H](O)[C@H]1CO1", "delta_h_relative_to_the_lowest_isomer_listed_kj_per_mol": 152}

### C16H25N3O3S2 (±1.4 kJ/mol)

{"isomer": "O=S(=O)(Nc1nncs1)[C@]12C[C@@H]3CCCCC[C@H]3C[C@H]1CCCO2", "delta_h_relative_to_the_lowest_isomer_listed_kj_per_mol": 0}
{"isomer": "O=S(=O)(Nc1nncs1)[C@]12C[C@H]3CCCCC[C@@H]3C[C@H]1CCCO2", "delta_h_relative_to_the_lowest_isomer_listed_kj_per_mol": 4}
{"isomer": "O=S(=O)(Nc1nncs1)[C@]12C[C@H]3CCCCC[C@H]3C[C@H]1CCCO2", "delta_h_relative_to_the_lowest_isomer_listed_kj_per_mol": 7}
{"isomer": "O=S(=O)(Nc1nncs1)[C@]12C[C@H]3CCCCC[C@H]3C[C@@H]1CCCO2", "delta_h_relative_to_the_lowest_isomer_listed_kj_per_mol": 10}

### C5H5NO5 (±2 kJ/mol)

{"isomer": "COc1oc(O)cc1[N+](=O)[O-]", "delta_h_relative_to_the_lowest_isomer_listed_kj_per_mol": 0}
{"isomer": "C#C[C@H](O)C(=O)OC[N+](=O)[O-]", "delta_h_relative_to_the_lowest_isomer_listed_kj_per_mol": 53}